Conformers, computed (gas phase, atoms numbered as in the SMILES, hydrogens last, machine-learned potential, ±0.4 kJ/mol)

Nc1ncccc1CCO:

| conformer | shape | energy above the lowest (kJ/mol) |
| --- | --- | --- |
| 1 | H11-N1-C2-N3 -13°; C6-C7-C8-C9 93°; C7-C8-C9-O10 60°; C8-C9-O10-H20 -78°; hydrogen bond N1-H···O10 2.24 Å | 0.00 |
| 2 | H11-N1-C2-N3 -17°; C6-C7-C8-C9 -101°; C7-C8-C9-O10 -78°; C8-C9-O10-H20 54° | 3.43 |

Nc1ncccc1NO:

| conformer | shape | energy above the lowest (kJ/mol) |
| --- | --- | --- |
| 1 | H10-N1-C2-N3 -12°; C6-C7-N8-O9 -15°; C7-N8-O9-H16 123° | 0.00 |
| 2 | H10-N1-C2-N3 -14°; C6-C7-N8-O9 123°; C7-N8-O9-H16 143°; hydrogen bond N1-H···O9 2.20 Å | 8.04 |

16
Nc1ncccc1NO conformer 1, 0.00 kJ/mol
N 1.574 -0.020 1.648
C 0.382 -0.266 0.972
N -0.524 -1.029 1.558
C -1.649 -1.300 0.877
C -1.907 -0.809 -0.387
C -0.943 -0.012 -1.009
C 0.225 0.255 -0.328
N 1.280 1.063 -0.815
O 1.146 1.294 -2.212
H 1.516 -0.322 2.608
H 1.898 0.932 1.567
H -2.366 -1.930 1.386
H -2.833 -1.047 -0.888
H -1.084 0.376 -2.005
H 2.158 0.564 -0.704
H 1.127 2.252 -2.268

16
Nc1ncccc1NO conformer 2, 8.04 kJ/mol
N 1.617 -0.218 1.386
C 0.673 -0.508 0.427
N 0.556 -1.779 0.058
C -0.310 -2.085 -0.916
C -1.115 -1.154 -1.544
C -1.005 0.176 -1.142
C -0.093 0.522 -0.165
N 0.159 1.881 0.146
O -0.093 2.120 1.552
H 1.951 -1.044 1.854
H 1.372 0.539 2.000
H -0.354 -3.130 -1.192
H -1.810 -1.452 -2.314
H -1.614 0.945 -1.600
H -0.538 2.445 -0.328
H 0.605 2.742 1.777